Electron affinities of radicals (computed, isolated molecules, 298.15 K, ±1.9 kJ/mol)

radical             anion                electron affinity (kJ/mol)
[NH]CC=CC(F)C=O     [NH-]CC=CC(F)C=O     123.1
NCC=C[C](F)C=O      NCC=C[C-](F)C=O      188.5
NC(=O)[CH]C#CC1CO1  NC(=O)[CH-]C#CC1CO1  206.2
CNC1CCCCC1[S]       CNC1CCCCC1[S-]       224.3
CCC([O])OC          CCC([O-])OC          227.9
[NH]C(=O)CC#CC1CO1  [NH-]C(=O)CC#CC1CO1  302.6
N=C([O])CCO         N=C([O-])CCO         318.0